**Conformers of C[C@@](C/C=N\O)(c1nc(F)nn1C(=O)O)[C@](O)(Br)c1ncncn1 (computed, gas phase, atoms numbered as in the SMILES, hydrogens last, ±0.1 kcal/mol)**

{"conformer": "1", "shape": "C1-C2-C3-C4 151°; C2-C3-C4-N5 -152°; C4-N5-O6-H31 177°; C1-C2-C7-N8 116°; N11-N12-C13-O14 -177°; hydrogen bond O15-H···N11 1.91 Å; hydrogen bond O17-H···N24 1.94 Å", "relative_energy_kcal_per_mol": 0.00}
{"conformer": "2", "shape": "C1-C2-C3-C4 75°; C2-C3-C4-N5 -102°; C4-N5-O6-H31 -178°; C1-C2-C7-N8 22°; N11-N12-C13-O14 180°; hydrogen bond O15-H···N11 1.88 Å; hydrogen bond O17-H···N20 1.93 Å", "relative_energy_kcal_per_mol": 1.78}
{"conformer": "3", "shape": "C1-C2-C3-C4 151°; C2-C3-C4-N5 -154°; C4-N5-O6-H31 180°; C1-C2-C7-N8 110°; N11-N12-C13-O14 -165°; hydrogen bond O17-H···N24 1.92 Å", "relative_energy_kcal_per_mol": 3.23}